Calculated forces (eV/Å, ±0.009) and positions (Å), distorted molecules. Atoms in the order of the SMILES, hydrogens last

COC(=O)[C@H](F)Cc1ccc(N)cc1

Energy above the relaxed shape: 1.038 eV

atom,Fx (eV/Å),Fy (eV/Å),Fz (eV/Å),x (Å),y (Å),z (Å)
C1,-0.017,0.015,0.005,0.226,2.966,-1.248
O2,0.029,0.023,0.001,-0.802,2.281,-0.519
C3,-0.004,-0.043,-0.062,-1.475,1.392,-1.236
O4,-0.024,0.041,0.030,-1.313,1.181,-2.413
C5,0.003,0.000,-0.004,-2.477,0.593,-0.425
F6,-0.003,0.012,0.018,-2.601,1.094,0.853
C7,-0.057,-0.019,0.034,-2.045,-0.868,-0.366
C8,-0.177,0.015,-0.409,-0.647,-1.038,0.161
C9,0.100,-0.010,-0.007,-0.381,-1.011,1.529
C10,0.009,-0.003,0.013,0.915,-1.113,2.012
C11,-0.065,0.008,0.042,1.991,-1.244,1.131
N12,0.009,-0.008,-0.023,3.303,-1.289,1.611
C13,0.040,-0.011,-0.355,1.733,-1.269,-0.240
C14,-0.610,-0.101,-3.963,0.431,-1.167,-0.713
H15,-0.004,-0.009,0.011,-0.195,3.471,-2.113
H16,0.011,-0.016,-0.014,0.979,2.255,-1.574
H17,0.003,0.003,0.008,0.647,3.678,-0.549
H18,-0.005,-0.004,-0.003,-3.447,0.685,-0.914
H19,0.013,0.015,-0.002,-2.768,-1.393,0.259
H20,0.029,-0.006,0.010,-2.119,-1.269,-1.377
H21,-0.011,0.001,-0.020,-1.200,-0.902,2.228
H22,-0.004,-0.001,0.002,1.100,-1.086,3.078
H23,-0.010,0.006,-0.019,3.385,-1.639,2.551
H24,-0.009,0.007,0.008,3.950,-1.752,0.995
H25,-0.008,-0.003,0.026,2.556,-1.368,-0.937
H26,0.764,0.090,4.675,0.199,-1.189,-2.101

C=CO[C@H](/C=C\CC)OC

Energy above the relaxed shape: 0.374 eV

atom,Fx (eV/Å),Fy (eV/Å),Fz (eV/Å),x (Å),y (Å),z (Å)
C1,1.746,-0.711,-2.519,-1.066,1.827,2.705
C2,-1.013,-0.691,0.099,-0.046,2.381,1.997
O3,-0.130,-0.417,0.327,0.452,1.967,0.788
C4,-0.902,0.858,0.088,0.048,0.675,0.332
C5,1.809,-0.330,-1.870,0.982,0.332,-0.753
C6,-0.640,1.093,0.684,1.128,-0.894,-1.318
C7,1.646,-0.382,0.514,0.300,-2.085,-0.929
C8,-1.351,1.326,1.469,1.232,-3.250,-0.490
O9,0.866,-0.882,0.865,-1.320,0.680,-0.061
C10,-1.048,0.192,-1.575,-1.590,1.503,-1.132
H11,-0.588,0.630,1.646,-1.264,2.241,3.629
H12,-0.044,0.591,0.317,-1.541,0.908,2.349
H13,-0.041,0.140,0.149,0.484,3.265,2.307
H14,0.016,-0.149,0.327,0.087,-0.031,1.149
H15,-0.794,-0.748,0.597,1.642,1.151,-1.144
H16,-0.255,-0.040,0.255,1.873,-1.012,-2.110
H17,-0.056,0.046,-0.005,-0.398,-1.842,-0.134
H18,-0.688,-0.227,-0.790,-0.251,-2.418,-1.773
H19,1.339,-0.427,-1.891,1.908,-3.540,-1.211
H20,-0.098,0.020,0.219,1.830,-2.950,0.366
H21,-0.400,-0.529,0.293,0.657,-4.113,-0.231
H22,-0.155,-0.200,0.464,-1.075,1.238,-2.074
H23,0.259,-0.327,-0.032,-2.673,1.488,-1.299
H24,0.521,1.161,0.369,-1.372,2.518,-0.927

FC=C=CCCc1ccccc1

Energy above the relaxed shape: 1.628 eV

atom,Fx (eV/Å),Fy (eV/Å),Fz (eV/Å),x (Å),y (Å),z (Å)
F1,2.127,0.327,-0.854,-3.267,-3.611,-1.131
C2,-7.793,-1.982,-2.845,-1.890,-3.415,-1.634
C3,5.480,1.149,4.386,-1.024,-3.146,-0.836
C4,-0.340,1.539,-0.166,0.003,-2.910,-0.060
C5,2.000,-0.873,-1.232,0.418,-1.501,0.320
C6,-3.366,-0.846,-1.945,-0.360,-0.413,-0.337
C7,4.005,1.686,-1.614,-0.029,0.945,0.095
C8,-1.484,-2.530,-0.798,-0.377,1.568,1.283
C9,0.316,3.365,1.514,0.153,2.731,1.690
C10,-0.690,-4.063,-2.334,1.104,3.458,0.951
C11,-3.378,-1.321,2.788,1.600,2.837,-0.268
C12,-0.445,1.999,2.502,1.030,1.578,-0.672
H13,0.163,0.040,-0.842,-1.906,-3.617,-2.668
H14,0.259,-0.709,0.275,0.589,-3.694,0.353
H15,-0.832,-0.219,0.454,1.496,-1.375,0.003
H16,-0.101,0.321,0.925,0.420,-1.451,1.384
H17,-0.327,0.368,3.019,-0.282,-0.536,-1.551
H18,1.235,-0.063,-0.905,-1.457,-0.566,-0.018
H19,-0.061,0.166,0.370,-1.149,1.062,1.846
H20,0.651,-0.613,-0.937,-0.283,3.217,2.606
H21,0.903,2.143,0.651,1.365,4.401,1.245
H22,1.560,0.780,-1.333,2.271,3.366,-0.838
H23,0.120,-0.661,-1.078,1.470,1.112,-1.505

COC(S)(Cc1ccccc1)OC

Energy above the relaxed shape: 1.427 eV

atom,Fx (eV/Å),Fy (eV/Å),Fz (eV/Å),x (Å),y (Å),z (Å)
C1,1.951,0.706,0.202,-1.454,-2.965,1.096
O2,0.347,-1.894,-0.333,-1.472,-1.595,1.626
C3,-0.314,-3.348,-0.581,-0.562,-0.689,1.015
S4,-0.523,-0.588,0.752,1.175,-1.209,1.476
C5,-1.387,3.241,-0.590,-0.727,-0.681,-0.476
C6,-1.599,1.453,0.416,0.202,0.319,-1.139
C7,-2.482,-0.285,1.033,-0.069,1.723,-1.079
C8,3.795,1.330,-2.159,0.683,2.641,-1.714
C9,-4.471,-2.996,2.058,1.950,2.209,-2.379
C10,-0.036,3.170,-0.035,2.148,0.802,-2.494
C11,1.638,-0.864,-0.377,1.249,-0.080,-1.899
O12,-0.056,4.118,3.896,-0.939,0.482,1.402
C13,-1.580,-0.643,-1.345,-0.945,0.688,2.921
H14,-0.069,-0.331,0.366,-1.868,-2.942,0.081
H15,0.049,0.282,-0.303,-2.022,-3.588,1.792
H16,-1.931,0.616,0.112,-0.353,-3.352,1.042
H17,0.576,0.664,-0.570,1.695,-0.314,0.686
H18,0.540,-2.729,-0.866,-0.577,-1.569,-0.948
H19,1.504,-0.295,0.418,-1.820,-0.387,-0.685
H20,1.135,-0.983,-0.508,-0.996,2.130,-0.572
H21,0.026,-1.568,0.592,0.455,3.746,-1.820
H22,1.772,1.649,-1.239,2.535,2.928,-2.793
H23,0.208,-0.540,0.046,2.989,0.500,-3.087
H24,-0.377,-0.366,-0.044,1.535,-1.117,-1.962
H25,-0.241,-0.240,-0.250,-0.021,0.328,3.374
H26,1.431,0.394,-0.233,-1.888,0.180,3.285
H27,0.094,0.046,-0.459,-1.050,1.752,3.110